Bond strengths of CC1CNC1N(C)C (calculated, isolated molecules, 298.15 K, machine-learned potential, ±1.9 kJ/mol)

{"bond": "C-H", "radicals_formed": "[CH2]C1CNC1N(C)C + [H] (hydrogen atom)", "bond_dissociation_enthalpy_kj_per_mol": 416}
{"bond": "C-H", "radicals_formed": "C[C]1CNC1N(C)C + [H] (hydrogen atom)", "bond_dissociation_enthalpy_kj_per_mol": 412}
{"bond": "N-H", "radicals_formed": "CC1C[N]C1N(C)C + [H] (hydrogen atom)", "bond_dissociation_enthalpy_kj_per_mol": 399}
{"bond": "C-H", "radicals_formed": "CC1[CH]NC1N(C)C + [H] (hydrogen atom)", "bond_dissociation_enthalpy_kj_per_mol": 396}
{"bond": "C-C", "radicals_formed": "[CH3] (methyl radical) + CN(C)C1[CH]CN1", "bond_dissociation_enthalpy_kj_per_mol": 387}
{"bond": "C-H", "radicals_formed": "[CH2]N(C)C1NCC1C + [H] (hydrogen atom)", "bond_dissociation_enthalpy_kj_per_mol": 386}
{"bond": "C-H", "radicals_formed": "CC1CN[C]1N(C)C + [H] (hydrogen atom)", "bond_dissociation_enthalpy_kj_per_mol": 381}
{"bond": "C-N", "radicals_formed": "CC1[CH]NC1 + C[N]C", "bond_dissociation_enthalpy_kj_per_mol": 333}
{"bond": "C-N", "radicals_formed": "C[N]C1NCC1C + [CH3] (methyl radical)", "bond_dissociation_enthalpy_kj_per_mol": 331}